**Geometry (computed, isolated molecules, Å, at the energy minimum)**

17
C4H5F3N4O
N -1.3089 1.0973 -1.9441
C -0.4380 -0.0884 1.1969
F 1.7170 -0.5287 1.9634
F 0.0999 -0.6403 3.3926
N -1.4555 0.6443 1.5323
N -1.9308 1.2340 0.3734
H -0.4439 1.3700 -2.3878
O 1.7671 0.2154 -1.4179
C 0.4204 -0.8622 2.1363
C 0.7971 -0.6897 -0.9701
H 1.2216 -1.5093 -0.3954
H -2.0355 1.7797 -2.0945
H 0.3077 -1.0780 -1.8589
H 2.3190 0.4678 -0.6727
N -0.2095 -0.0437 -0.1552
C -1.1709 0.8130 -0.6046
F 0.3433 -2.1813 1.9063

Structure: Nc1nnc(C(F)(F)F)n1CO